Computed reaction enthalpies from bond strengths (isolated molecules, 298.15 K, bond dissociation enthalpies in kcal/mol, ±0.5 kcal/mol)

C=CCCC(=O)C(O)CC#N + O → N#CCC(O)O + C=CCCC=O; broken C-C in C=CCCC(=O)C(O)CC#N 82.2, O-H in O 118.6; formed C-O in N#CCC(O)O 100.4, C-H in C=CCCC=O 89.2; ΔH 200.8 - 189.6 = 11.2 kcal/mol